Computed imine formation with methylamine with CN by substituent (isolated molecules, 298.15 K, from a machine-learned potential, ±3 kJ/mol):

| substituent | molecule | product | reaction enthalpy (kJ/mol) |
| --- | --- | --- | --- |
| ethynyl | C#CC(=O)CC1CC1 | C#CC(CC1CC1)=NC + O | -23.7 |
| H | O=CCC1CC1 | CN=CCC1CC1 + O | -20.8 |
| trifluoromethyl | O=C(CC1CC1)C(F)(F)F | CN=C(CC1CC1)C(F)(F)F + O | -15.5 |
| carboxymethyl | O=C(O)CC(=O)CC1CC1 | CN=C(CC(=O)O)CC1CC1 + O | -12.0 |
| dimethylphosphino | CP(C)C(=O)CC1CC1 | CN=C(CC1CC1)P(C)C + O | -4.4 |
| propargyl | C#CCC(=O)CC1CC1 | C#CCC(CC1CC1)=NC + O | -2.6 |
| aminomethyl | NCC(=O)CC1CC1 | CN=C(CN)CC1CC1 + O | 0.3 |
| benzyl | O=C(Cc1ccccc1)CC1CC1 | CN=C(Cc1ccccc1)CC1CC1 + O | 1.1 |
| isopropyl | CC(C)C(=O)CC1CC1 | CN=C(CC1CC1)C(C)C + O | 1.2 |